Calculated reaction thermochemistry (gas phase, 298.15 K, from a machine-learned potential, ±0.7 kcal/mol):

reaction                                                           type                                ΔH (kcal/mol)  Gibbs energy of reaction (kcal/mol)
CS(=O)(=O)C(N)C(=O)NCCl + ClCl → CS(=O)(=O)C(N)C(=O)NC(Cl)Cl + Cl  chlorination of a saturated carbon  -25.1          -24.3
CS(=O)(=O)C(N)C(=O)NCCl + ClCl → CS(=O)(=O)C(N)(Cl)C(=O)NCCl + Cl  chlorination of a saturated carbon  -25.8          -24.7
CS(=O)(=O)C(N)C(=O)NCCl + C → CC(N)S(C)(=O)=O + O=CNCCl            exchange of groups with methane     8.8            5.9
CS(=O)(=O)C(N)C(=O)NCCl + O → CS(=O)(=O)C(N)C(=O)NCO + Cl          exchange of chlorine for hydroxyl   0.9            1.6
CS(=O)(=O)C(N)C(=O)NCCl + C → CC(=O)NCCl + CS(=O)(=O)CN            exchange of groups with methane     6.3            3.3
CS(=O)(=O)C(N)C(=O)NCCl + O → CS(=O)(=O)C(N)C(=O)O + NCCl          hydrolysis of the C(=O)-N bond      5.8            4.5
CS(=O)(=O)C(N)C(=O)NCF + ClCl → NC(C(=O)NCF)S(=O)(=O)CCl + Cl      chlorination of a saturated carbon  -22.8          -22.0
CS(=O)(=O)C(N)C(=O)NCF + O → CS(=O)(=O)C(N)C(=O)O + NCF            hydrolysis of the C(=O)-N bond      5.1            3.9
CS(=O)(=O)C(N)C(=O)NCF + C → CC(=O)NCF + CS(=O)(=O)CN              exchange of groups with methane     5.0            1.3
CS(=O)(=O)C(N)C(=O)NCF + C → CC(N)S(C)(=O)=O + O=CNCF              exchange of groups with methane     7.8            5.2
CS(=O)(=O)C(N)C(=O)NCF + ClCl → CS(=O)(=O)C(N)C(=O)NC(F)Cl + Cl    chlorination of a saturated carbon  -28.5          -27.7
CS(=O)(=O)C(N)C(=O)NCO + ClCl → NC(C(=O)NCO)S(=O)(=O)CCl + Cl      chlorination of a saturated carbon  -22.9          -22.1
CS(=O)(=O)C(N)C(=O)NCO + C → CC(=O)NCO + CS(=O)(=O)CN              exchange of groups with methane     5.1            1.6
CS(=O)(=O)C(N)C(=O)NCO + O → CS(=O)(=O)C(N)C(=O)O + NCO            hydrolysis of the C(=O)-N bond      10.1           8.6
CS(=O)(=O)C(N)C(=O)NCO → CS(=O)(=O)C(N)C(=O)NC=O + [H][H]          loss of hydrogen from the alcohol   12.5           3.8
CS(=O)(=O)C(N)C(=O)NCO + ClCl → CS(=O)(=O)C(N)(Cl)C(=O)NCO + Cl    chlorination of a saturated carbon  -26.0          -25.2
CS(=O)(=O)C(N)C(=O)NCO + C → CC(N)S(C)(=O)=O + O=CNCO              exchange of groups with methane     7.9            5.3